Calculated electron affinities of radicals (isolated molecules, 298.15 K, from a machine-learned potential, ±0.019 eV)

radical,anion,electron affinity (eV)
[NH]C1COC(N)C1,[NH-]C1COC(N)C1,1.296
[NH]C1CC(N)CO1,[NH-]C1CC(N)CO1,1.536